Conformers (calculated, isolated molecules, atoms numbered as in the SMILES, hydrogens last, ±0.4 kJ/mol)

**COC(=O)n1ccnc1N**

conformer: shape, relative energy (kJ/mol)
1: C1-O2-C3-O4 0°; O2-C3-N5-C6 -4°; N8-C9-N10-H16 -20°; hydrogen bond N10-H···O4 2.07 Å, 0.00
2: C1-O2-C3-O4 1°; O2-C3-N5-C6 -176°; N8-C9-N10-H16 20°, 9.66

**COC(=O)n1ccnn1**

1: C1-O2-C3-O4 0°; O2-C3-N5-C6 -180°, 0.00
2: C1-O2-C3-O4 0°; O2-C3-N5-C6 0°, 6.08

**COC(=O)n1cnc(/C(=C/SC)CN)c1C(=O)C[Si](C)(C)C**

1: C1-O2-C3-O4 2°; O2-C3-N5-C6 33°; N7-C8-C9-C10 -133°; C9-C10-S11-C12 -162°; C8-C9-C13-N14 86°, 0.00
2: C1-O2-C3-O4 -1°; O2-C3-N5-C6 -12°; N7-C8-C9-C10 2°; C9-C10-S11-C12 -174°; C8-C9-C13-N14 -68°, 5.82
3: C1-O2-C3-O4 -14°; O2-C3-N5-C6 132°; N7-C8-C9-C10 -131°; C9-C10-S11-C12 174°; C8-C9-C13-N14 -84°, 8.11
4: C1-O2-C3-O4 2°; O2-C3-N5-C6 15°; N7-C8-C9-C10 155°; C9-C10-S11-C12 179°; C8-C9-C13-N14 103°, 10.19
5: C1-O2-C3-O4 -7°; O2-C3-N5-C6 151°; N7-C8-C9-C10 140°; C9-C10-S11-C12 146°; C8-C9-C13-N14 77°, 13.39

**COC(=O)n1cnc(/C(=C\SC)CN)c1C(=O)C[Si](C)(C)C**

1: C1-O2-C3-O4 -1°; O2-C3-N5-C6 -39°; N7-C8-C9-C10 127°; C9-C10-S11-C12 -177°; C8-C9-C13-N14 75°, 0.00
2: C1-O2-C3-O4 -11°; O2-C3-N5-C6 136°; N7-C8-C9-C10 125°; C9-C10-S11-C12 -161°; C8-C9-C13-N14 80°, 3.21
3: C1-O2-C3-O4 1°; O2-C3-N5-C6 32°; N7-C8-C9-C10 100°; C9-C10-S11-C12 170°; C8-C9-C13-N14 67°, 4.56
4: C1-O2-C3-O4 -8°; O2-C3-N5-C6 143°; N7-C8-C9-C10 116°; C9-C10-S11-C12 -24°; C8-C9-C13-N14 172°, 10.15
5: C1-O2-C3-O4 2°; O2-C3-N5-C6 22°; N7-C8-C9-C10 -107°; C9-C10-S11-C12 -174°; C8-C9-C13-N14 58°, 11.59

**COC(=O)n1cnc(CC(C)=O)n1**

1: C1-O2-C3-O4 0°; O2-C3-N5-C6 -179°; N7-C8-C9-C10 69°; C8-C9-C10-C11 30°, 0.00
2: C1-O2-C3-O4 0°; O2-C3-N5-C6 -180°; N7-C8-C9-C10 -83°; C8-C9-C10-C11 28°, 1.06
3: C1-O2-C3-O4 0°; O2-C3-N5-C6 179°; N7-C8-C9-C10 -79°; C8-C9-C10-C11 171°, 1.53
4: C1-O2-C3-O4 0°; O2-C3-N5-C6 -180°; N7-C8-C9-C10 -67°; C8-C9-C10-C11 79°, 1.58
5: C1-O2-C3-O4 0°; O2-C3-N5-C6 180°; N7-C8-C9-C10 -74°; C8-C9-C10-C11 60°, 2.30

**COC(=O)n1cnc2c1[C@@H](S(=O)(=O)[C@H]1CCCCN1)CCN2**

1: C1-O2-C3-O4 0°; O2-C3-N5-C6 9°; C9-C10-S11-O12 -15°; C10-S11-C14-C15 172°; S11 on C14 equatorial, 0.00
2: C1-O2-C3-O4 11°; O2-C3-N5-C6 -163°; C9-C10-S11-O12 116°; C10-S11-C14-C15 157°; S11 on C14 equatorial, 5.73
3: C1-O2-C3-O4 5°; O2-C3-N5-C6 24°; C9-C10-S11-O12 164°; C10-S11-C14-C15 -59°; S11 on C14 equatorial, 6.24
4: C1-O2-C3-O4 0°; O2-C3-N5-C6 11°; C9-C10-S11-O12 -18°; C10-S11-C14-C15 175°; S11 on C14 axial, 6.51